# Enthalpies of isomers, computed (gas phase, 298.15 K)

## C11H18N4S2 (±1.1 kJ/mol)

| isomer | enthalpy above the lowest of these (kJ/mol) |
| --- | --- |
| CS[C@]1(Sc2ccc(N)nn2)N[C@@H]1C(C)(C)C | 0.0 |
| CS[C@]1(Sc2ccc(N)nn2)N[C@H]1C(C)(C)C | 1.5 |

## C11H12O (±2 kJ/mol)

| isomer | enthalpy above the lowest of these (kJ/mol) |
| --- | --- |
| OC[C@H]1C=C(c2ccccc2)C1 | 0.0 |
| O[C@H]1C=C(Cc2ccccc2)C1 | 7.8 |
| OCC1=C[C@H](c2ccccc2)C1 | 19.0 |
| CC1=C[C@H](Oc2ccccc2)C1 | 25.2 |
| C[C@H]1C=C(Oc2ccccc2)C1 | 25.8 |
| COc1ccc(C2=CCC2)cc1 | 30.6 |
| CO[C@H]1C=C(c2ccccc2)C1 | 37.9 |
| COc1ccc([C@H]2C=CC2)cc1 | 54.0 |

## C9H10O (±0.8 kJ/mol)

| isomer | enthalpy above the lowest of these (kJ/mol) |
| --- | --- |
| Cc1ccc(/C=C\O)cc1 | 0.0 |
| Cc1ccc(/C=C/O)cc1 | 3.4 |